## Calculated geometry and vibrations of CS(=O)(=O)[C@@H](O)[C@@H]1S[C@H](F)[C@@H]1CCBr, C7H12BrFO3S2 (isolated molecules, Å, at the energy minimum)

Harmonic vibrations (cm^-1): 28, 40, 69, 73, 76, 104, 145, 169, 175, 210, 225, 255, 278, 317, 327, 368, 390, 418, 477, 502, 520, 566, 599, 619, 643, 741, 750, 779, 809, 846, 884, 940, 963, 971, 982, 1016, 1051, 1077, 1139, 1143, 1166, 1182, 1184, 1223, 1238, 1258, 1278, 1298, 1310, 1348, 1357, 1364, 1369, 1380, 1402, 1432, 1456, 1465, 1485, 1494, 3042, 3066, 3070, 3081, 3095, 3111, 3112, 3125, 3169, 3177, 3188, 3674
Zero-point energy: 123.4 kcal/mol
Entropy at 298.15 K (vibrations below 60 cm^-1 counted as 60): 535.6 J/(mol K)
Rotational constants (GHz): 0.836, 0.186, 0.173

26
CS(=O)(=O)[C@@H](O)[C@@H]1S[C@H](F)[C@@H]1CCBr
F 0.7204 2.4787 1.0716
H -1.3262 2.4207 2.5709
H 1.5223 -3.6661 -0.6063
O 1.9594 -0.8582 -2.6676
O -0.0179 -2.3634 -2.5328
C -1.8931 1.5019 2.4645
C 0.5282 -0.8433 -0.4637
C -0.3306 0.3058 -0.9728
H -0.2840 0.2608 1.8835
H -0.0909 -1.5544 0.0876
H 1.9554 0.3528 -0.0180
Br -3.6840 2.0447 1.9131
H 2.9290 -2.5479 -0.6334
H 2.5499 -3.5580 -2.0628
C 2.1403 -3.0126 -1.2156
C -1.2550 0.5489 1.4755
O 1.5939 -0.4690 0.3482
C -0.1599 2.3834 0.0053
S 1.1250 -1.7520 -1.9147
H -0.9818 -0.0621 -1.7630
H -2.0452 1.4275 -0.3089
H -1.8665 -0.3519 1.3936
S 0.6473 1.7718 -1.4946
H -0.6425 3.3518 -0.0911
C -1.0716 1.1509 0.0949
H -2.0218 1.0391 3.4366